Calculated effects of one substituent (isolated molecules, 298.15 K, ±0.03 eV)

**Bond dissociation enthalpy**

| substituent | molecule | product | bond dissociation enthalpy (eV) |
| --- | --- | --- | --- |
| aminomethyl | NCC(NC(=O)c1ccccc1)[N+](=O)[O-] | NCC(NC(=O)c1c[c]ccc1)[N+](=O)[O-] + [H] | 4.898 |
| vinyl | C=CC(NC(=O)c1ccccc1)[N+](=O)[O-] | C=CC(NC(=O)c1c[c]ccc1)[N+](=O)[O-] + [H] | 4.906 |
| amino | NC(NC(=O)c1ccccc1)[N+](=O)[O-] | NC(NC(=O)c1c[c]ccc1)[N+](=O)[O-] + [H] | 4.905 |
| ethynyl | C#CC(NC(=O)c1ccccc1)[N+](=O)[O-] | C#CC(NC(=O)c1c[c]ccc1)[N+](=O)[O-] + [H] | 4.907 |
| methoxy | COC(NC(=O)c1ccccc1)[N+](=O)[O-] | COC(NC(=O)c1c[c]ccc1)[N+](=O)[O-] + [H] | 4.905 |
| methylsulfonyl | CS(=O)(=O)C(NC(=O)c1ccccc1)[N+](=O)[O-] | CS(=O)(=O)C(NC(=O)c1c[c]ccc1)[N+](=O)[O-] + [H] | 4.910 |
| chloro | O=C(NC(Cl)[N+](=O)[O-])c1ccccc1 | O=C(NC(Cl)[N+](=O)[O-])c1c[c]ccc1 + [H] | 4.910 |
| ethyl | CCC(NC(=O)c1ccccc1)[N+](=O)[O-] | CCC(NC(=O)c1c[c]ccc1)[N+](=O)[O-] + [H] | 4.902 |
| methoxycarbonyl | COC(=O)C(NC(=O)c1ccccc1)[N+](=O)[O-] | COC(=O)C(NC(=O)c1c[c]ccc1)[N+](=O)[O-] + [H] | 4.905 |
| cyano | N#CC(NC(=O)c1ccccc1)[N+](=O)[O-] | N#CC(NC(=O)c1c[c]ccc1)[N+](=O)[O-] + [H] | 4.918 |
| fluoro | O=C(NC(F)[N+](=O)[O-])c1ccccc1 | O=C(NC(F)[N+](=O)[O-])c1c[c]ccc1 + [H] | 4.911 |
| nitro | O=C(NC([N+](=O)[O-])[N+](=O)[O-])c1ccccc1 | O=C(NC([N+](=O)[O-])[N+](=O)[O-])c1c[c]ccc1 + [H] | 4.917 |
| H | O=C(NC[N+](=O)[O-])c1ccccc1 | O=C(NC[N+](=O)[O-])c1c[c]ccc1 + [H] | 4.905 |
| bromo | O=C(NC(Br)[N+](=O)[O-])c1ccccc1 | O=C(NC(Br)[N+](=O)[O-])c1c[c]ccc1 + [H] | 4.910 |
| carboxy | O=C(NC(C(=O)O)[N+](=O)[O-])c1ccccc1 | O=C(NC(C(=O)O)[N+](=O)[O-])c1c[c]ccc1 + [H] | 4.909 |
| hydroxy | O=C(NC(O)[N+](=O)[O-])c1ccccc1 | O=C(NC(O)[N+](=O)[O-])c1c[c]ccc1 + [H] | 4.912 |
| carbamoyl | NC(=O)C(NC(=O)c1ccccc1)[N+](=O)[O-] | NC(=O)C(NC(=O)c1c[c]ccc1)[N+](=O)[O-] + [H] | 4.904 |
| trifluoromethyl | O=C(NC([N+](=O)[O-])C(F)(F)F)c1ccccc1 | O=C(NC([N+](=O)[O-])C(F)(F)F)c1c[c]ccc1 + [H] | 4.913 |
| acetoxy | CC(=O)OC(NC(=O)c1ccccc1)[N+](=O)[O-] | CC(=O)OC(NC(=O)c1c[c]ccc1)[N+](=O)[O-] + [H] | 4.909 |
| acetamido | CC(=O)NC(NC(=O)c1ccccc1)[N+](=O)[O-] | CC(=O)NC(NC(=O)c1c[c]ccc1)[N+](=O)[O-] + [H] | 4.909 |
| methylthio | CSC(NC(=O)c1ccccc1)[N+](=O)[O-] | CSC(NC(=O)c1c[c]ccc1)[N+](=O)[O-] + [H] | 4.905 |
| mercapto | O=C(NC(S)[N+](=O)[O-])c1ccccc1 | O=C(NC(S)[N+](=O)[O-])c1c[c]ccc1 + [H] | 4.908 |
| acetyl | CC(=O)C(NC(=O)c1ccccc1)[N+](=O)[O-] | CC(=O)C(NC(=O)c1c[c]ccc1)[N+](=O)[O-] + [H] | 4.904 |
| tert-butyl | CC(C)(C)C(NC(=O)c1ccccc1)[N+](=O)[O-] | CC(C)(C)C(NC(=O)c1c[c]ccc1)[N+](=O)[O-] + [H] | 4.899 |
| methyl | CC(NC(=O)c1ccccc1)[N+](=O)[O-] | CC(NC(=O)c1c[c]ccc1)[N+](=O)[O-] + [H] | 4.903 |
| formyl | O=CC(NC(=O)c1ccccc1)[N+](=O)[O-] | O=CC(NC(=O)c1c[c]ccc1)[N+](=O)[O-] + [H] | 4.909 |
| isopropyl | CC(C)C(NC(=O)c1ccccc1)[N+](=O)[O-] | CC(C)C(NC(=O)c1c[c]ccc1)[N+](=O)[O-] + [H] | 4.915 |
| cyclopropyl | O=C(NC(C1CC1)[N+](=O)[O-])c1ccccc1 | O=C(NC(C1CC1)[N+](=O)[O-])c1c[c]ccc1 + [H] | 4.902 |
| hydroxymethyl | O=C(NC(CO)[N+](=O)[O-])c1ccccc1 | O=C(NC(CO)[N+](=O)[O-])c1c[c]ccc1 + [H] | 4.904 |
| dimethylamino | CN(C)C(NC(=O)c1ccccc1)[N+](=O)[O-] | CN(C)C(NC(=O)c1c[c]ccc1)[N+](=O)[O-] + [H] | 4.901 |

**Deprotonation enthalpy**

| substituent | molecule | product | deprotonation enthalpy (eV) |
| --- | --- | --- | --- |
| vinyl | C=CCC(=O)C(O)Oc1ccccc1 | C=C[CH-]C(=O)C(O)Oc1ccccc1 | 14.588 |
| fluoro | O=C(CF)C(O)Oc1ccccc1 | O=C([CH-]F)C(O)Oc1ccccc1 | 14.943 |
| carboxy | O=C(O)CC(=O)C(O)Oc1ccccc1 | O=C(O)[CH-]C(=O)C(O)Oc1ccccc1 | 14.301 |
| H | CC(=O)C(O)Oc1ccccc1 | [CH2-]C(=O)C(O)Oc1ccccc1 | 15.147 |
| hydroxy | O=C(CO)C(O)Oc1ccccc1 | O=C([CH-]O)C(O)Oc1ccccc1 | 14.846 |
| cyanomethyl | N#CCCC(=O)C(O)Oc1ccccc1 | N#CC[CH-]C(=O)C(O)Oc1ccccc1 | 14.586 |
| 2-furyl | O=C(Cc1ccco1)C(O)Oc1ccccc1 | O=C([CH-]c1ccco1)C(O)Oc1ccccc1 | 14.515 |

| substituent | molecule | product | deprotonation enthalpy (eV) |
| --- | --- | --- | --- |
| cyano | CC(=O)OCSCC#N | CC(=O)OCS[CH-]C#N | 15.231 |
| acetyl | CC(=O)CSCOC(C)=O | CC(=O)[CH-]SCOC(C)=O | 15.207 |
| carbamoyl | CC(=O)OCSCC(N)=O | CC(=O)OCS[CH-]C(N)=O | 15.442 |
| methylsulfonyl | CC(=O)OCSCS(C)(=O)=O | CC(=O)OCS[CH-]S(C)(=O)=O | 15.206 |
| methoxycarbonyl | COC(=O)CSCOC(C)=O | COC(=O)[CH-]SCOC(C)=O | 15.285 |
| formyl | CC(=O)OCSCC=O | CC(=O)OCS[CH-]C=O | 15.051 |
| nitro | CC(=O)OCSC[N+](=O)[O-] | CC(=O)OCS[CH-][N+](=O)[O-] | 14.819 |
| carboxy | CC(=O)OCSCC(=O)O | CC(=O)OCS[CH-]C(=O)O | 15.234 |